Calculated reaction energies (gas phase, 298.15 K, machine-learned potential, ±0.7 kcal/mol):

reaction: reaction enthalpy (kcal/mol)
O=C=Cc1cc([N+](=O)[O-])co1 + O ⇌ O=C=Cc1ccco1 + O[N+](=O)[O-]: 27.1
O=C=Cc1occc1Cl + Cl ⇌ O=C=Cc1ccco1 + ClCl: 26.8
C=C=O + Cc1ccco1 ⇌ O=C=Cc1ccco1 + C: -1.8
O=C=Cc1cc(Cl)co1 + Cl ⇌ O=C=Cc1ccco1 + ClCl: 26.0
C=CCC(=S)Cc1ccc(N)cc1[N+](=O)[O-] + O ⇌ C=CCC(=S)Cc1ccc(N)cc1 + O[N+](=O)[O-]: 28.3
C=CCC(C)=S + Cc1ccc(N)cc1 ⇌ C=CCC(=S)Cc1ccc(N)cc1 + C: -3.7
C=CCC(=S)Cc1ccc(N)c(Cl)c1 + Cl ⇌ C=CCC(=S)Cc1ccc(N)cc1 + ClCl: 30.6
C=CCC(=S)Cc1ccc(N)c([N+](=O)[O-])c1 + O ⇌ C=CCC(=S)Cc1ccc(N)cc1 + O[N+](=O)[O-]: 32.5